**Vibrations (calculated, gas phase, harmonic)**

CCC[C@H](C)P(=O)(OC)OC, C7H17O3P

Vibrational wavenumbers, cm⁻¹: 38, 56, 64, 72, 86, 98, 107, 128, 157, 214, 226, 230, 247, 266, 286, 308, 368, 440, 449, 511, 554, 721, 749, 820, 849, 869, 891, 945, 1006, 1042, 1071, 1085, 1100, 1112, 1140, 1190, 1192, 1199, 1211, 1215, 1248, 1274, 1301, 1326, 1343, 1352, 1404, 1416, 1418, 1480, 1483, 1492, 1503, 1507, 1508, 1508, 1509, 1513, 1516, 1518, 1519, 3006, 3022, 3032, 3036, 3047, 3047, 3054, 3064, 3086, 3110, 3116, 3126, 3128, 3132, 3138, 3165, 3167
Zero-point energy: 639.6 kJ/mol
Entropy at 298.15 K (vibrations below 60 cm^-1 counted as 60): 520.0 J/(mol K)
Rotational constants (GHz): 1.456, 0.547, 0.505

CCCC[C@H](C)C(=O)O, C7H14O2

Vibrational wavenumbers, cm⁻¹: 28, 63, 69, 117, 145, 219, 230, 246, 276, 289, 345, 452, 523, 613, 622, 737, 770, 786, 822, 912, 925, 951, 1027, 1048, 1074, 1093, 1132, 1136, 1167, 1203, 1254, 1281, 1306, 1326, 1337, 1343, 1383, 1405, 1417, 1420, 1431, 1483, 1494, 1504, 1506, 1508, 1513, 1517, 1813, 3012, 3026, 3032, 3034, 3042, 3050, 3062, 3070, 3088, 3108, 3115, 3124, 3127, 3767
Zero-point energy: 537.8 kJ/mol
Entropy at 298.15 K (vibrations below 60 cm^-1 counted as 60): 432.6 J/(mol K)
Rotational constants (GHz): 2.687, 0.771, 0.678